**Isomers (computed, isolated molecules, 298.15 K, machine-learned potential, ±0.9 kJ/mol)**

C6H13NO3

{"isomer": "CC(=O)CC[C@H](O)[C@H](N)O", "enthalpy_above_the_lowest_of_these_kj_per_mol": 0.0}
{"isomer": "CC(=O)CC[C@H](O)[C@@H](N)O", "enthalpy_above_the_lowest_of_these_kj_per_mol": 0.0}

C11H17BBrN3O6

{"isomer": "CCOB(O)c1c(N(O)[C@H](C#N)[C@@H](O)OC)oc(Br)c1NC", "enthalpy_above_the_lowest_of_these_kj_per_mol": 0.0}
{"isomer": "CCOB(O)c1c(N(O)[C@H](C#N)[C@H](O)OC)oc(Br)c1NC", "enthalpy_above_the_lowest_of_these_kj_per_mol": 1.0}

C8H17FN2O

{"isomer": "C[C@H]1CCCC[C@@]1(F)OCNN", "enthalpy_above_the_lowest_of_these_kj_per_mol": 0.0}
{"isomer": "C[C@H]1CCCC[C@]1(F)OCNN", "enthalpy_above_the_lowest_of_these_kj_per_mol": 7.2}